Molecules relaxed and distorted: calculated positions (Å); atoms in the order of the SMILES, hydrogens last

O=C(COc1ccccc1)C(=O)CC(F)F

Relaxed:
{"atoms": ["O", "C", "C", "O", "C", "C", "C", "C", "C", "C", "C", "O", "C", "C", "F", "F", "H", "H", "H", "H", "H", "H", "H", "H", "H", "H"],
 "positions": [[0.952, 0.294, 1.573], [0.092, -0.552, 1.605], [-1.386, -0.271, 1.421], [-1.634, 1.051, 1.044], [-1.323, 1.407, -0.242], [-0.79, 0.543, -1.192], [-0.528, 1.021, -2.476], [-0.791, 2.339, -2.813], [-1.322, 3.195, -1.849], [-1.587, 2.735, -0.57], [0.464, -2.012, 1.875], [-0.397, -2.788, 2.215], [1.916, -2.393, 1.718], [2.467, -1.989, 0.369], [1.578, -2.358, -0.602], [3.618, -2.661, 0.135], [-1.88, -0.428, 2.38], [-1.808, -0.997, 0.722], [-0.564, -0.489, -0.966], [-0.113, 0.345, -3.21], [-0.584, 2.7, -3.809], [-1.531, 4.227, -2.096], [-1.998, 3.384, 0.19], [2.506, -1.905, 2.493], [1.992, -3.473, 1.825], [2.655, -0.926, 0.26]]}

0.487 eV higher:
{"atoms": ["O", "C", "C", "O", "C", "C", "C", "C", "C", "C", "C", "O", "C", "C", "F", "F", "H", "H", "H", "H", "H", "H", "H", "H", "H", "H"],
 "positions": [[0.933, 0.325, 1.605], [0.093, -0.537, 1.58], [-1.365, -0.262, 1.438], [-1.659, 1.056, 1.011], [-1.307, 1.406, -0.241], [-0.79, 0.522, -1.176], [-0.49, 1.014, -2.479], [-0.79, 2.295, -2.798], [-1.351, 3.196, -1.839], [-1.566, 2.733, -0.576], [0.44, -2.016, 1.881], [-0.44, -2.826, 2.225], [1.909, -2.375, 1.724], [2.45, -1.983, 0.367], [1.555, -2.373, -0.571], [3.624, -2.662, 0.175], [-1.892, -0.416, 2.406], [-1.808, -1.009, 0.731], [-0.558, -0.445, -0.978], [-0.128, 0.31, -3.19], [-0.623, 2.721, -3.829], [-1.532, 4.218, -2.1], [-1.991, 3.358, 0.154], [2.539, -1.925, 2.423], [1.978, -3.471, 1.841], [2.681, -0.919, 0.259]]}

COC/C=C\C[N+](=O)[O-]

5.910 eV higher:
{"atoms": ["C", "O", "C", "C", "C", "C", "N", "O", "O", "H", "H", "H", "H", "H", "H", "H", "H", "H"],
 "positions": [[-0.817, 2.869, 1.293], [-1.228, 1.456, 1.029], [-0.384, 0.539, 0.627], [-0.844, -0.61, 0.298], [-0.616, -1.696, -0.332], [0.391, -1.332, -1.33], [1.827, -1.808, -1.137], [2.345, -1.075, -0.373], [2.262, -2.88, -1.227], [-1.471, 3.54, 1.479], [-0.213, 3.141, 0.517], [0.007, 2.624, 2.194], [0.537, 0.55, 1.44], [0.334, 0.965, -0.409], [-1.608, -0.754, 1.171], [-1.106, -2.595, -0.397], [0.184, -1.951, -2.212], [0.517, -0.407, -1.908]]}

Relaxed:
{"atoms": ["C", "O", "C", "C", "C", "C", "N", "O", "O", "H", "H", "H", "H", "H", "H", "H", "H", "H"],
 "positions": [[-0.665, 2.798, 1.261], [-1.22, 1.524, 1.026], [-0.238, 0.609, 0.595], [-0.883, -0.729, 0.47], [-0.628, -1.654, -0.457], [0.361, -1.484, -1.566], [1.736, -1.846, -1.074], [2.323, -1.0, -0.416], [2.157, -2.96, -1.335], [-1.473, 3.447, 1.587], [-0.219, 3.209, 0.35], [0.101, 2.756, 2.04], [0.578, 0.553, 1.328], [0.212, 0.941, -0.348], [-1.613, -0.95, 1.239], [-1.131, -2.609, -0.404], [0.163, -2.149, -2.399], [0.438, -0.454, -1.898]]}